## House of single atoms of Mg, Mg16, calculated

Start (Å):
Mg -4.01 0.05 -0.05
Mg -2.10 -0.02 -0.12
Mg -0.17 0.08 0.02
Mg 1.68 -0.03 -0.02
Mg 3.51 -0.03 -0.05
Mg 4.05 1.41 -0.01
Mg 4.08 3.15 -0.07
Mg 4.03 5.06 0.03
Mg 2.79 6.67 -0.03
Mg 1.43 7.90 -0.03
Mg 0.17 9.13 -0.07
Mg -1.07 8.30 -0.01
Mg -2.45 6.79 0.01
Mg -3.83 5.59 -0.04
Mg -3.96 3.77 0.07
Mg -4.12 1.96 -0.02

Relaxed: Mg16
Energy released: 1604 kcal/mol, ±2%

Heated to 2200 K, 1.5 ps at each temperature: Mg10, Mg2 and 4 Mg

## Ladder of single atoms of S, S17

Start (Å):
S -0.06 0.14 -0.00
S 0.05 1.94 0.03
S 0.05 3.87 -0.04
S -0.00 5.77 0.08
S -0.04 7.75 -0.04
S 0.02 9.58 -0.01
S 0.08 11.65 -0.03
S 3.94 -0.01 -0.10
S 4.06 1.86 0.07
S 4.02 3.85 -0.09
S 4.15 5.76 0.11
S 4.08 7.74 -0.07
S 4.01 9.68 0.01
S 4.11 11.68 -0.03
S 1.98 2.18 0.00
S 2.06 6.08 -0.14
S 2.10 9.77 0.03

Relaxed: 2 S5, S4 and S3
Energy released: 1881 kJ/mol, ±2%

Relaxed positions (Å):
S (0.58, -0.55, 1.10); S (0.55, 1.06, -0.13); S (0.69, 4.12, -1.84); S (-0.16, 4.82, -0.27); S (-0.21, 6.74, -0.12); S (1.15, 9.91, 0.87); S (-0.45, 10.44, -0.06); S (2.63, -0.81, 1.25); S (2.82, 1.02, 2.18); S (3.64, 5.26, -0.55); S (3.34, 7.13, -0.70); S (4.23, 8.06, -2.41); S (3.73, 10.59, -0.01); S (5.32, 10.01, 0.90); S (2.18, 2.23, 0.69); S (2.16, 7.74, -2.36); S (2.39, 11.53, 1.29)

Heated to 2200 K, 1.5 ps at each temperature: 2 S5, S3 and 2 S2

## Pair of linked rings of single atoms of B and N, B12N12

Start (Å):
N (2.97, 0.07, 0.03); B (2.41, 1.47, -0.02); N (1.45, 2.48, -0.02); B (0.05, 2.78, 0.01); N (-1.50, 2.55, -0.06); B (-2.53, 1.37, -0.09); N (-2.81, -0.07, 0.01); B (-2.44, -1.32, -0.02); N (-1.43, -2.50, -0.03); B (-0.02, -2.81, -0.00); N (1.46, -2.44, -0.12); B (2.36, -1.34, 0.09); N (5.83, 0.02, 0.03); B (5.37, 0.05, 1.34); N (4.48, -0.03, 2.35); B (2.96, 0.06, 2.85); N (1.42, 0.11, 2.60); B (0.44, -0.04, 1.40); N (0.16, 0.07, 0.01); B (0.42, 0.07, -1.36); N (1.40, -0.06, -2.53); B (2.98, 0.03, -2.75); N (4.36, -0.02, -2.33); B (5.33, 0.05, -1.47)

Relaxed: 2 B6N6
Energy released: 19.1 eV, ±2%

Heated to 2200 K, 1.5 ps at each temperature: B12N12

## Star of single atoms of H, H20

Start (Å):
H (-0.32, 2.72, -0.06); H (-0.70, 1.70, -0.02); H (-0.96, 0.69, -0.01); H (-1.34, -0.50, -0.12); H (-1.77, -1.37, 0.11); H (-2.16, -2.47, 0.08); H (-1.00, -2.16, -0.06); H (-0.14, -1.54, -0.07); H (0.74, -0.80, -0.03); H (1.61, -0.25, -0.04); H (2.64, 0.42, -0.19); H (3.56, 0.96, 0.18); H (1.66, 1.18, 0.03); H (0.51, 1.14, 0.05); H (-1.64, 1.18, 0.10); H (-2.77, 1.25, -0.01); H (-2.61, 0.42, -0.06); H (1.02, -2.09, 0.07); H (1.87, -2.87, -0.02); H (1.65, -1.43, 0.06)

Relaxed: 10 H2
Energy released: 430 kcal/mol, ±2%

Relaxed positions (Å):
H 0.13 5.18 -0.10
H -0.35 4.63 0.03
H -1.34 1.75 0.26
H -3.13 -0.66 -0.03
H -3.38 -1.36 -0.07
H -2.63 -4.41 -0.06
H -1.93 -4.20 -0.06
H -0.40 -1.79 -0.20
H 0.33 -1.70 -0.27
H 3.12 -1.33 0.01
H 5.28 0.54 -0.14
H 5.61 1.20 -0.13
H 2.48 2.20 0.19
H 1.87 2.62 0.14
H -1.99 2.10 0.29
H -5.57 1.78 0.02
H -5.47 1.05 -0.01
H 1.76 -4.39 0.02
H 1.98 -5.07 0.21
H 3.48 -1.97 -0.07

## Stick-man of single atoms of C, Cl and Mg, C3Cl4Mg12

Start (Å):
Mg 2.31 -0.07 0.08
Mg 1.04 2.00 -0.03
Mg -1.23 1.93 0.03
Mg -2.22 0.15 0.08
Mg -1.20 -1.95 -0.06
Mg 1.15 -2.01 -0.00
C -0.01 -4.55 -0.03
C -0.07 -6.76 0.10
C 0.07 -9.00 -0.09
Cl -5.19 -2.32 0.02
Cl -3.27 -3.21 0.00
Cl 3.12 -3.69 0.02
Cl 5.17 -3.24 0.01
Mg -3.70 -14.98 -0.09
Mg -2.68 -13.35 0.15
Mg -1.64 -11.49 0.01
Mg 1.65 -11.51 -0.03
Mg 2.64 -13.17 0.04
Mg 3.68 -15.01 -0.05

Relaxed: C3Cl2Mg8 and 2 Mg2Cl
Energy released: 990 kcal/mol, ±2%

Heated to 2200 K, 1.5 ps at each temperature: C3Cl3Mg6, MgCl and 5 Mg

## Stick-man of single atoms of H and Li, H9Li9

Start (Å):
Li (0.95, 1.60, 0.05); H (-0.96, 1.57, 0.05); Li (-1.78, 0.02, -0.04); H (-0.90, -1.61, -0.04); Li (0.92, -1.55, 0.01); H (0.06, -3.63, -0.01); Li (-0.08, -5.41, -0.01); H (-0.06, -7.34, -0.04); Li (-4.24, -1.84, -0.02); H (-2.47, -2.64, -0.09); Li (2.45, -3.35, -0.05); H (4.28, -3.10, 0.07); Li (-2.99, -12.16, 0.05); H (-2.13, -10.85, 0.09); Li (-1.31, -9.32, -0.02); H (1.22, -9.38, 0.04); Li (2.08, -10.72, 0.10); H (3.04, -12.14, -0.05)

Relaxed: H9Li9
Energy released: 255 kcal/mol, ±2%

Relaxed positions (Å):
Li 1.22 -0.13 0.06
H -0.33 0.51 0.06
Li -0.96 -1.17 0.03
H 0.95 -1.83 0.04
Li 2.03 -3.17 0.01
H 1.79 -5.14 -0.02
Li 0.35 -6.10 -0.01
H -1.39 -5.62 -0.00
Li -2.03 -4.02 0.00
H -2.20 -2.38 0.01
Li 3.52 -5.06 -0.03
H 3.81 -3.40 -0.01
Li -2.63 -10.18 0.00
H -3.09 -8.56 -0.01
Li -1.88 -7.34 -0.01
H -0.04 -7.84 -0.01
Li -0.00 -9.55 -0.00
H -1.06 -10.88 0.01

Heated to 2200 K, 1.5 ps at each temperature: H3Li3, H3Li2, HLi2 and 2 HLi